# Reaction enthalpies from bond strengths (calculated, isolated molecules, 298.15 K, bond dissociation enthalpies in kcal/mol, from a machine-learned potential, ±0.5 kcal/mol)

N#CC(F)c1csnn1 + methane, C → CC(F)C#N + c1csnn1: ΔH 0.3 kcal/mol
  broken: C-C in N#CC(F)c1csnn1 98.5, C-H in methane, C 104.7
  formed: C-C in CC(F)C#N 86.0, C-H in c1csnn1 116.9

CS(=O)C(C#N)CBr + methane, C → CC(Br)C(C#N)S(C)=O + hydrogen, [H][H]: ΔH 8.8 kcal/mol
  broken: C-H in CS(=O)C(C#N)CBr 98.1, C-H in methane, C 104.7
  formed: C-C in CC(Br)C(C#N)S(C)=O 89.9, H-H in hydrogen, [H][H] 104.1